Bond lengths and angles, calculated (isolated molecules, atoms numbered as in the SMILES, hydrogens last)

**FC(F)[C@H]1CC[C@H]2CCSC[C@@H]21**

bond	length (Å)
F1-C2	1.363
C2-F3	1.362
C2-C4	1.501
C4-C5	1.551
C5-C6	1.539
C6-C7	1.522
C7-C8	1.517
C8-C9	1.525
C9-S10	1.809
S10-C11	1.810
C11-C12	1.517
C12-C4	1.536
C12-C7	1.529
C2-H13	1.092
C4-H14	1.092
C5-H15	1.088
C5-H16	1.090
C6-H17	1.093
C6-H18	1.089
C7-H19	1.099
C8-H20	1.093
C8-H21	1.093
C9-H22	1.092
C9-H23	1.089
C11-H24	1.093
C11-H25	1.088
C12-H26	1.097

angle	value (degrees)
F1-C2-F3	106.5
F1-C2-C4	110.9
F3-C2-C4	110.4
C2-C4-C5	111.5
C2-C4-C12	112.9
C5-C4-C12	105.1
C4-C5-C6	105.8
C5-C6-C7	103.8
C6-C7-C8	117.0
C6-C7-C12	102.2
C8-C7-C12	113.2
C7-C8-C9	110.9
C8-C9-S10	113.1
C9-S10-C11	99.0

**FC(F)[C@H]1CC[C@@H]2CCSC[C@@H]21**

bond	length (Å)
F1-C2	1.364
C2-F3	1.361
C2-C4	1.502
C4-C5	1.548
C5-C6	1.538
C6-C7	1.527
C7-C8	1.529
C8-C9	1.520
C9-S10	1.805
S10-C11	1.804
C11-C12	1.524
C12-C4	1.540
C12-C7	1.537
C2-H13	1.092
C4-H14	1.091
C5-H15	1.088
C5-H16	1.090
C6-H17	1.090
C6-H18	1.092
C7-H19	1.093
C8-H20	1.093
C8-H21	1.092
C9-H22	1.089
C9-H23	1.092
C11-H24	1.088
C11-H25	1.092
C12-H26	1.098

angle	value (degrees)
F1-C2-F3	106.5
F1-C2-C4	111.1
F3-C2-C4	110.5
C2-C4-C5	110.9
C2-C4-C12	111.9
C5-C4-C12	105.6
C4-C5-C6	105.5
C5-C6-C7	104.1
C6-C7-C8	110.9
C6-C7-C12	101.6
C8-C7-C12	113.8
C7-C8-C9	113.3
C8-C9-S10	111.4
C9-S10-C11	96.8

**FC(F)[C@H]1CC[C@@H]2CNCC[C@H]21**

bond	length (Å)
F1-C2	1.364
C2-F3	1.364
C2-C4	1.506
C4-C5	1.553
C5-C6	1.542
C6-C7	1.521
C7-C8	1.514
C8-N9	1.462
N9-C10	1.459
C10-C11	1.527
C11-C12	1.520
C12-C4	1.539
C12-C7	1.526
C2-H13	1.089
C4-H14	1.091
C5-H15	1.087
C5-H16	1.089
C6-H17	1.093
C6-H18	1.089
C7-H19	1.093
C8-H20	1.090
C8-H21	1.103
N9-H22	1.010
C10-H23	1.089
C10-H24	1.102
C11-H25	1.092
C11-H26	1.093
C12-H27	1.098

angle	value (degrees)
F1-C2-F3	106.4
F1-C2-C4	111.6
F3-C2-C4	109.9
C2-C4-C5	112.2
C2-C4-C12	113.5
C5-C4-C12	104.5
C4-C5-C6	106.2
C5-C6-C7	103.4
C6-C7-C8	118.8
C6-C7-C12	101.9
C8-C7-C12	109.8
C7-C8-N9	107.9
C8-N9-C10	112.7
N9-C10-C11	110.2

**FC(F)[C@H]1CC[C@@H]2CNCC[C@@H]21**

bond	length (Å)
F1-C2	1.363
C2-F3	1.365
C2-C4	1.505
C4-C5	1.550
C5-C6	1.533
C6-C7	1.527
C7-C8	1.521
C8-N9	1.458
N9-C10	1.458
C10-C11	1.518
C11-C12	1.530
C12-C4	1.542
C12-C7	1.538
C2-H13	1.090
C4-H14	1.092
C5-H15	1.088
C5-H16	1.091
C6-H17	1.090
C6-H18	1.090
C7-H19	1.093
C8-H20	1.091
C8-H21	1.101
N9-H22	1.010
C10-H23	1.089
C10-H24	1.102
C11-H25	1.093
C11-H26	1.092
C12-H27	1.092

angle	value (degrees)
F1-C2-F3	106.4
F1-C2-C4	110.5
F3-C2-C4	111.0
C2-C4-C5	111.3
C2-C4-C12	112.7
C5-C4-C12	106.2
C4-C5-C6	105.7
C5-C6-C7	103.5
C6-C7-C8	115.9
C6-C7-C12	103.1
C8-C7-C12	113.1
C7-C8-N9	110.6
C8-N9-C10	110.6
N9-C10-C11	108.5

**FC(F)[C@H]1CC[C@@H]2OCC[C@@H]21**

bond	length (Å)
F1-C2	1.364
C2-F3	1.362
C2-C4	1.507
C4-C5	1.536
C5-C6	1.530
C6-C7	1.519
C7-O8	1.426
O8-C9	1.417
C9-C10	1.521
C10-C11	1.538
C11-C4	1.540
C11-C7	1.553
C2-H12	1.090
C4-H13	1.091
C5-H14	1.090
C5-H15	1.090
C6-H16	1.088
C6-H17	1.088
C7-H18	1.093
C9-H19	1.096
C9-H20	1.087
C10-H21	1.088
C10-H22	1.091
C11-H23	1.088

angle	value (degrees)
F1-C2-F3	106.3
F1-C2-C4	111.5
F3-C2-C4	110.1
C2-C4-C5	112.1
C2-C4-C11	112.3
C5-C4-C11	104.9
C4-C5-C6	104.6
C5-C6-C7	103.9
C6-C7-O8	109.4
C6-C7-C11	107.1
O8-C7-C11	105.7
C7-O8-C9	106.1
O8-C9-C10	104.0
C9-C10-C11	102.6

**FC(F)[C@H]1CCC[C@](C#Cc2cccc(Br)n2)(OC(F)(F)F)CO1**

bond	length (Å)
F1-C2	1.361
C2-F3	1.358
C2-C4	1.517
C4-C5	1.520
C5-C6	1.528
C6-C7	1.524
C7-C8	1.528
C8-C9	1.463
C9#C10	1.207
C10-C11	1.433
C11:C12	1.393
C12:C13	1.389
C13:C14	1.386
C14:C15	1.393
C15-Br16	1.893
C15:N17	1.315
C8-O18	1.450
O18-C19	1.339
C19-F20	1.338
C19-F21	1.337
C19-F22	1.324
C8-C23	1.543
C23-O24	1.408
O24-C4	1.417
N17:C11	1.345
C2-H25	1.088
C4-H26	1.092
C5-H27	1.092
C5-H28	1.090
C6-H29	1.090
C6-H30	1.091
C7-H31	1.092
C7-H32	1.090
C12-H33	1.080
C13-H34	1.080
C14-H35	1.078
C23-H36	1.091
C23-H37	1.086

angle	value (degrees)
F1-C2-F3	107.1
F1-C2-C4	110.6
F3-C2-C4	109.9
C2-C4-C5	112.5
C2-C4-O24	108.2
C5-C4-O24	115.7
C4-C5-C6	112.7
C5-C6-C7	113.3
C6-C7-C8	115.3
C7-C8-C9	109.2
C7-C8-O18	104.0
C7-C8-C23	112.7
C9-C8-O18	112.6
C9-C8-C23	108.4